# Conformers (calculated, isolated molecules, atoms numbered as in the SMILES, hydrogens last, machine-learned potential, ±0.4 kJ/mol)

## C#CC/C=C\c1ccc(C#N)cc1

conformer: shape | energy above the lowest (kJ/mol)
1: C2-C3-C4-C5 -102°; C4-C5-C6-C7 -142° | 0.0
2: C2-C3-C4-C5 -139°; C4-C5-C6-C7 141° | 3.2

## CC(=O)c1cc(C(=O)NCO)cnc1S

1: C1-C2-C4-C5 1°; C5-C6-C7-O8 -13°; C6-C7-N9-C10 -176°; C7-N9-C10-O11 65°; N9-C10-O11-H23 -69° | 0.0
2: C1-C2-C4-C5 4°; C5-C6-C7-O8 -159°; C6-C7-N9-C10 175°; C7-N9-C10-O11 -64°; N9-C10-O11-H23 69° | 5.7
3: C1-C2-C4-C5 164°; C5-C6-C7-O8 -162°; C6-C7-N9-C10 176°; C7-N9-C10-O11 -65°; N9-C10-O11-H23 68° | 7.3
4: C1-C2-C4-C5 3°; C5-C6-C7-O8 -157°; C6-C7-N9-C10 -176°; C7-N9-C10-O11 67°; N9-C10-O11-H23 -70° | 9.2
5: C1-C2-C4-C5 -157°; C5-C6-C7-O8 21°; C6-C7-N9-C10 -175°; C7-N9-C10-O11 66°; N9-C10-O11-H23 -70° | 14.0

## COC(=O)[C@]1(C(N)=O)CN[C@H](OC(F)(F)F)C1

1: C1-O2-C3-O4 3°; O2-C3-C5-C6 -93°; C3-C5-C6-N7 -43°; C5-C6-N7-H21 -176°; N10-C11-O12-C13 151°; hydrogen bond N7-H···O4 2.24 Å | 0.0
2: C1-O2-C3-O4 -4°; O2-C3-C5-C6 112°; C3-C5-C6-N7 41°; C5-C6-N7-H21 177°; N10-C11-O12-C13 149°; hydrogen bond N7-H···O4 2.05 Å | 1.8
3: C1-O2-C3-O4 5°; O2-C3-C5-C6 73°; C3-C5-C6-N7 -163°; C5-C6-N7-H21 -174°; N10-C11-O12-C13 148°; hydrogen bond N7-H···N10 2.21 Å | 2.4
4: C1-O2-C3-O4 -6°; O2-C3-C5-C6 -84°; C3-C5-C6-N7 -173°; C5-C6-N7-H21 11°; N10-C11-O12-C13 147°; hydrogen bond N7-H···N10 2.20 Å | 4.6

## COC(=O)[C@]1(C(N)=O)CN[C@@H](OC(F)(F)F)C1

1: C1-O2-C3-O4 1°; O2-C3-C5-C6 -114°; C3-C5-C6-N7 -46°; C5-C6-N7-H21 12°; N10-C11-O12-C13 -151°; hydrogen bond N7-H···O4 2.07 Å | 0.0
2: C1-O2-C3-O4 1°; O2-C3-C5-C6 -116°; C3-C5-C6-N7 -42°; C5-C6-N7-H21 9°; N10-C11-O12-C13 -152°; hydrogen bond N7-H···O4 2.05 Å | 0.0
3: C1-O2-C3-O4 -1°; O2-C3-C5-C6 94°; C3-C5-C6-N7 47°; C5-C6-N7-H21 178°; N10-C11-O12-C13 -150°; hydrogen bond N7-H···O4 2.26 Å | 1.8
4: C1-O2-C3-O4 -7°; O2-C3-C5-C6 -86°; C3-C5-C6-N7 -169°; C5-C6-N7-H21 3°; N10-C11-O12-C13 -149°; hydrogen bond N7-H···N10 2.17 Å | 10.9

## COC[C@H]1CC[C@H](c2ccc(F)cc2)C1

1: C1-O2-C3-C4 179°; O2-C3-C4-C5 -63°; C6-C7-C8-C9 -60° | 0.0
2: C1-O2-C3-C4 180°; O2-C3-C4-C5 61°; C6-C7-C8-C9 -65° | 2.2
3: C1-O2-C3-C4 -180°; O2-C3-C4-C5 180°; C6-C7-C8-C9 -65° | 3.0
4: C1-O2-C3-C4 -180°; O2-C3-C4-C5 -63°; C6-C7-C8-C9 47° | 3.6
5: C1-O2-C3-C4 -180°; O2-C3-C4-C5 61°; C6-C7-C8-C9 -170° | 5.1

## COC[C@H]1CC[C@@H](c2ccc(F)cc2)C1

1: C1-O2-C3-C4 179°; O2-C3-C4-C5 -56°; C6-C7-C8-C9 -121° | 0.0
2: C1-O2-C3-C4 -180°; O2-C3-C4-C5 -57°; C6-C7-C8-C9 -120° | 0.0
3: C1-O2-C3-C4 179°; O2-C3-C4-C5 -61°; C6-C7-C8-C9 -119° | 2.9
4: C1-O2-C3-C4 -180°; O2-C3-C4-C5 64°; C6-C7-C8-C9 -131° | 4.2
5: C1-O2-C3-C4 -180°; O2-C3-C4-C5 -58°; C6-C7-C8-C9 -124° | 5.0